Geometry (computed, gas phase, Å, at the energy minimum):

31
C8H11N4O6PS
H 1.32 4.86 1.12
N -0.57 2.32 -0.83
H -0.05 3.86 1.65
C 1.20 -3.63 3.47
O 1.48 -3.29 4.56
H -0.76 2.13 -1.81
O -1.32 1.81 1.47
H -1.31 -1.63 -4.52
C 0.42 4.33 0.79
O 0.80 -4.18 0.83
O -1.15 0.36 -2.97
N -0.21 -2.22 -0.79
H -2.12 -2.51 -3.20
O -2.79 1.30 -0.47
C 1.81 1.91 0.58
H 2.11 1.05 -0.01
C -1.22 -1.97 -3.49
C -1.04 -0.79 -2.60
H -0.26 5.05 0.35
H 2.72 2.40 0.94
H -0.38 -2.66 -3.38
N -0.35 -0.86 1.02
P 0.94 3.12 -0.48
C -0.72 -1.06 -1.17
C -0.81 -0.22 -0.03
O 0.76 -2.67 2.54
H 1.22 1.59 1.44
S -1.50 1.41 0.12
H 1.23 -4.64 3.05
C 0.56 -3.11 1.29
N 0.00 -2.06 0.52
SMILES: CC(=O)c1nn(C(=O)OC=O)nc1S(=O)(=O)NP(C)C